Electron affinities of radicals, computed (isolated molecules, 298.15 K, ±0.5 kcal/mol)

radical: anion | electron affinity (kcal/mol)
C#CCNC(=O)N[CH]C(C)=O: C#CCNC(=O)N[CH-]C(C)=O | 47.0
C#CCNC(=O)[N]C#CC: C#CCNC(=O)[N-]C#CC | 58.8
C#CCNC(=O)NCC([CH2])=O: C#CCNC(=O)NCC([CH2-])=O | 60.3
C#CC[N]C(=O)NCC(C)=O: C#CC[N-]C(=O)NCC(C)=O | 67.3
C#CC[N]C(=O)NC#CC: C#CC[N-]C(=O)NC#CC | 68.3
C#CCNC(=O)[N]CC(C)=O: C#CCNC(=O)[N-]CC(C)=O | 69.5
NC1=NC(=O)[N]C=C1OC(F)(F)F: Nc1nc(=O)[n-]cc1OC(F)(F)F | 77.5
[C]#CCNC(=O)NCC(C)=O: [C-]#CCNC(=O)NCC(C)=O | 78.5
[C]#CCNC(=O)NC#CC: [C-]#CCNC(=O)NC#CC | 81.6
[NH]c1nc(=O)[nH]cc1OC(F)(F)F: [NH-]c1nc(=O)[nH]cc1OC(F)(F)F | 82.0
[NH]c1nc(=O)[nH]cc1[N+](=O)[O-]: [NH-]c1nc(=O)[nH]cc1[N+](=O)[O-] | 87.2
NC1=NC(=O)[N]C=C1[N+](=O)[O-]: Nc1nc(=O)[n-]cc1[N+](=O)[O-] | 97.1